# Computed proton affinities (gas phase, 298.15 K, ±3 kJ/mol)

## CC(=O)c1cccc(CCC(C)(C)C)c1

| ion formed | atom | proton affinity (kJ/mol) |
| --- | --- | --- |
| CC(=[OH+])c1cccc(CCC(C)(C)C)c1 | O | 871.3 |

## CN(CCO)C(=O)Cc1ccc(Cl)cc1

| ion formed | atom | proton affinity (kJ/mol) |
| --- | --- | --- |
| CN(CCO)C(=[OH+])Cc1ccc(Cl)cc1 | O | 936.5 |